Distorted molecules: calculated positions (Å) and forces (eV/Å, ±0.009); atoms in the order of the SMILES, hydrogens last

**O=[N+]([O-])c1ccc([C@@H]2C=C2F)cc1**

Energy above the relaxed shape: 4.529 eV

atom,x (Å),y (Å),z (Å),Fx (eV/Å),Fy (eV/Å),Fz (eV/Å)
O1,1.200,2.827,-2.673,14.043,7.817,-1.906
N2,0.237,2.350,-2.584,-9.874,-7.923,3.898
O3,-0.700,2.419,-3.292,-3.792,0.783,-3.081
C4,0.093,1.421,-1.489,-0.013,-3.793,5.034
C5,-1.071,0.640,-1.177,1.356,6.661,-7.718
C6,-1.039,-0.080,-0.105,-9.457,-5.114,0.358
C7,-0.099,-0.384,0.713,3.744,1.986,1.103
C8,-0.349,-1.239,1.814,1.181,3.200,4.866
C9,0.646,-2.370,1.916,4.915,-2.503,2.431
C10,-0.577,-2.605,1.749,-1.370,-2.736,-1.392
F11,-1.454,-3.492,1.416,-1.103,-0.629,0.063
C12,1.096,0.356,0.475,-1.817,-3.182,2.958
C13,1.195,1.174,-0.501,-0.125,6.443,-8.361
H14,-1.854,0.894,-1.985,0.525,-1.186,1.933
H15,-2.142,-0.709,0.023,3.053,1.671,0.027
H16,-0.524,-0.691,2.872,-0.120,-0.816,-2.420
H17,1.682,-2.799,2.321,-2.544,1.452,-1.300
H18,1.897,0.333,1.096,2.190,-0.641,2.067
H19,2.056,1.859,-0.841,-0.790,-1.490,1.443

**CC(C)(C)CN(C=O)CF**

Energy above the relaxed shape: 1.770 eV

atom,x (Å),y (Å),z (Å),Fx (eV/Å),Fy (eV/Å),Fz (eV/Å)
C1,-0.358,-1.259,-1.337,5.418,4.810,1.581
C2,-0.891,-0.384,-0.226,-0.318,-0.640,1.232
C3,-0.995,-1.192,1.093,2.309,0.448,-0.660
C4,-2.241,0.041,-0.552,-3.451,-0.557,-4.383
C5,-0.189,0.932,-0.041,2.126,-0.822,4.049
N6,1.239,0.762,0.462,-1.101,0.407,-3.803
C7,1.616,0.862,1.707,-2.084,0.009,4.333
O8,0.791,0.953,2.649,1.882,-0.028,-1.434
C9,2.214,0.897,-0.524,3.948,-5.045,1.168
F10,2.510,2.095,-0.889,0.085,4.108,-1.045
H11,-0.202,-0.658,-2.233,-0.348,-0.278,-0.253
H12,0.691,-1.547,-1.004,-0.952,0.156,-0.498
H13,-0.812,-2.104,-1.476,-3.133,-4.540,-0.923
H14,0.013,-1.472,1.434,-0.207,-0.181,-0.230
H15,-1.370,-0.642,1.909,-0.755,0.893,0.703
H16,-1.566,-2.070,0.955,-0.648,-0.946,-0.272
H17,-2.743,0.679,0.132,-0.308,0.359,0.894
H18,-2.306,0.583,-1.581,0.440,-0.488,1.576
H19,-2.907,-0.851,-0.821,0.689,0.976,0.875
H20,-0.210,1.567,-0.867,0.217,0.852,-1.504
H21,-0.573,1.466,0.842,-0.692,-0.189,-0.547
H22,2.700,0.772,1.861,-0.095,0.167,0.050
H23,2.010,0.293,-1.389,-0.588,-0.128,-0.468
H24,3.275,0.449,-0.134,-2.431,0.658,-0.443